# Bonds broken and formed, calculated (gas phase, 298.15 K, bond dissociation enthalpies in kcal/mol, machine-learned potential, ±0.5 kcal/mol)

C=CCC=NCC(C)C + hydrogen peroxide (OO) -> C=CCC(O)=NCC(C)C + water (O): ΔH -76.6 kcal/mol
  broken: C-H in C=CCC=NCC(C)C 97.6, O-O in hydrogen peroxide (OO) 50.1
  formed: C-O in C=CCC(O)=NCC(C)C 105.7, H-O in water (O) 118.6